# Calculated conformers of C#C[C@H](O)[C@@H](O)CNC(C)=O (isolated molecules, atoms numbered as in the SMILES, hydrogens last, ±0.1 kcal/mol)

conformer,shape,ΔE (kcal/mol)
1,C2-C3-O4-H14 -164°; C2-C3-C5-O6 175°; C3-C5-O6-H16 90°; C3-C5-C7-N8 -41°; C5-C7-N8-C9 -68°; hydrogen bond O4-H···O6 2.17 Å; hydrogen bond O6-H···O11 1.81 Å,0.00
2,C2-C3-O4-H14 154°; C2-C3-C5-O6 63°; C3-C5-O6-H16 39°; C3-C5-C7-N8 59°; C5-C7-N8-C9 -92°; hydrogen bond O4-H···O11 1.91 Å; hydrogen bond O6-H···O4 2.27 Å,0.26
3,C2-C3-O4-H14 -69°; C2-C3-C5-O6 66°; C3-C5-O6-H16 149°; C3-C5-C7-N8 -72°; C5-C7-N8-C9 -82°; hydrogen bond O6-H···O11 1.97 Å,1.84
4,C2-C3-O4-H14 -69°; C2-C3-C5-O6 64°; C3-C5-O6-H16 -70°; C3-C5-C7-N8 176°; C5-C7-N8-C9 -79°,2.50
5,C2-C3-O4-H14 52°; C2-C3-C5-O6 172°; C3-C5-O6-H16 -46°; C3-C5-C7-N8 -66°; C5-C7-N8-C9 108°; hydrogen bond O6-H···O4 2.13 Å,2.50